## Effects of one substituent (computed, gas phase, 298.15 K, ±2 kJ/mol)

### Bond dissociation enthalpy

substituent: molecule | product | bond dissociation enthalpy (kJ/mol)
- ethyl: CCCC(=O)NCC(=O)OC | CCCC(=O)N[CH]C(=O)OC + [H] | 352
- dimethoxyphosphoryloxy: COC(=O)CNC(=O)COP(=O)(OC)OC | COC(=O)[CH]NC(=O)COP(=O)(OC)OC + [H] | 356
- fluoro: COC(=O)CNC(=O)CF | COC(=O)[CH]NC(=O)CF + [H] | 356
- hydroperoxy: COC(=O)CNC(=O)COO | COC(=O)[CH]NC(=O)COO + [H] | 357
- hydroxymethyl: COC(=O)CNC(=O)CCO | COC(=O)[CH]NC(=O)CCO + [H] | 358
- cyano: COC(=O)CNC(=O)CC#N | COC(=O)[CH]NC(=O)CC#N + [H] | 359
- aminomethyl: COC(=O)CNC(=O)CCN | COC(=O)[CH]NC(=O)CCN + [H] | 359
- acetamido: COC(=O)CNC(=O)CNC(C)=O | COC(=O)[CH]NC(=O)CNC(C)=O + [H] | 360

### Deprotonation enthalpy

substituent: molecule | product | deprotonation enthalpy (kJ/mol)
- nitro: NC(C(=O)NCCl)[N+](=O)[O-] | N[C-](C(=O)NCCl)[N+](=O)[O-] | 1362
- acetyl: CC(=O)C(N)C(=O)NCCl | CC(=O)[C-](N)C(=O)NCCl | 1404
- trifluoromethyl: NC(C(=O)NCCl)C(F)(F)F | N[C-](C(=O)NCCl)C(F)(F)F | 1454
- phenyl: NC(C(=O)NCCl)c1ccccc1 | N[C-](C(=O)NCCl)c1ccccc1 | 1457
- 2-thienyl: NC(C(=O)NCCl)c1cccs1 | N[C-](C(=O)NCCl)c1cccs1 | 1458
- methylthio: CSC(N)C(=O)NCCl | CS[C-](N)C(=O)NCCl | 1480
- allyl: C=CCC(N)C(=O)NCCl | C=CC[C-](N)C(=O)NCCl | 1514
- fluoro: NC(F)C(=O)NCCl | N[C-](F)C(=O)NCCl | 1531

### Proton affinity

substituent: molecule | product | proton affinity (kJ/mol)
- fluoro: O=C(OCF)C(O)Cc1ccccc1 | O=C(OCF)C([OH2+])Cc1ccccc1 | 821
- chloro: O=C(OCCl)C(O)Cc1ccccc1 | O=C(OCCl)C([OH2+])Cc1ccccc1 | 823
- methylsulfonyl: CS(=O)(=O)COC(=O)C(O)Cc1ccccc1 | CS(=O)(=O)COC(=O)C([OH2+])Cc1ccccc1 | 842
- vinyl: C=CCOC(=O)C(O)Cc1ccccc1 | C=CCOC(=O)C([OH2+])Cc1ccccc1 | 843
- tert-butyl: CC(C)(C)COC(=O)C(O)Cc1ccccc1 | CC(C)(C)COC(=O)C([OH2+])Cc1ccccc1 | 843
- isopropyl: CC(C)COC(=O)C(O)Cc1ccccc1 | CC(C)COC(=O)C([OH2+])Cc1ccccc1 | 846
- carboxy: O=C(O)COC(=O)C(O)Cc1ccccc1 | O=C(O)COC(=O)C([OH2+])Cc1ccccc1 | 847
- methoxycarbonyl: COC(=O)COC(=O)C(O)Cc1ccccc1 | COC(=O)COC(=O)C([OH2+])Cc1ccccc1 | 861